A relaxed molecule, calculated positions (bohr). Atoms in the order of the SMILES, hydrogens last

atom,x (bohr),y (bohr),z (bohr)
C1,6.922,3.690,3.679
C2,4.257,2.676,3.537
O3,2.805,2.819,5.311
N4,3.638,1.658,1.240
C5,1.301,0.691,0.421
C6,-0.849,0.596,1.937
C7,-3.073,-0.394,0.939
C8,-3.221,-1.283,-1.529
C9,-5.666,-2.284,-2.586
N10,-5.232,-4.554,-4.101
C11,-1.050,-1.182,-3.021
C12,1.180,-0.210,-2.059
H13,6.871,5.717,3.317
H14,7.631,3.398,5.580
H15,8.193,2.812,2.322
H16,5.016,1.644,-0.066
H17,-0.766,1.269,3.855
H18,-4.735,-0.471,2.132
H19,-6.993,-2.564,-1.022
H20,-6.504,-0.870,-3.834
H21,-4.595,-5.970,-2.987
H22,-6.866,-5.151,-4.888
H23,-1.120,-1.891,-4.934
H24,2.852,-0.145,-3.239

Bonds of each atom but hydrogen, with their lengths:
C1: C2 2.855, H13 2.060, H14 2.050, H15 2.056
C2: C1 2.855, O3 2.297, N4 2.588
O3: C2 2.297
N4: C2 2.588, C5 2.658, H16 1.899
C5: N4 2.658, C6 2.632, C12 2.641
C6: C5 2.632, C7 2.631, H17 2.034
C7: C6 2.631, C8 2.627, H18 2.047
C8: C7 2.627, C9 2.846, C11 2.636
C9: C8 2.846, N10 2.763, H19 2.070, H20 2.064
N10: C9 2.763, H21 1.911, H22 1.909
C11: C8 2.636, C12 2.616, H23 2.041
C12: C5 2.641, C11 2.616, H24 2.047

Double bond: C2=O3
Aromatic bonds: C5:C6, C5:C12, C6:C7, C7:C8, C8:C11, C11:C12

SMILES: CC(=O)Nc1ccc(CN)cc1